Bonds broken and formed, computed (gas phase, 298.15 K, bond dissociation enthalpies in kJ/mol, ±2 kJ/mol):

CC(C)CC(O)=CCl + C → CC + CCCC(O)=CCl
Broken: C-C in CC(C)CC(O)=CCl 374, C-H in C 438
Formed: C-C in CC 377, C-H in CCCC(O)=CCl 416
ΔH = 812 - 793 = 19 kJ/mol